## Calculated enthalpies of isomers (isolated molecules, 298.15 K)

### C9H16O2 (±0.2 kcal/mol)

| isomer | relative enthalpy (kcal/mol) |
| --- | --- |
| CC(C)[C@@H]1CCC[C@H]1C(=O)O | 0.0 |
| CC(C)[C@@H]1CCC[C@@H]1C(=O)O | 1.0 |

### C11H13NO2S (±0.7 kcal/mol)

| isomer | relative enthalpy (kcal/mol) |
| --- | --- |
| COc1ccc(C[C@@](O)(C#N)SC)cc1 | 0.0 |
| C[S@@](=O)C[C@](O)(C#N)Cc1ccccc1 | 1.5 |

### C7H8BNO4 (±0.2 kcal/mol)

| isomer | relative enthalpy (kcal/mol) |
| --- | --- |
| O/N=C/c1cc(B(O)O)ccc1O | 0.0 |
| O/N=C\c1cc(B(O)O)ccc1O | 3.7 |

### C11H12O2 (±0.2 kcal/mol)

| isomer | relative enthalpy (kcal/mol) |
| --- | --- |
| C=CC(C=C)O/C=C\c1ccco1 | 0.0 |
| C=CC(C=C)O/C=C/c1ccco1 | 0.7 |

### C6H12N2O (±0.19 kcal/mol)

| isomer | relative enthalpy (kcal/mol) |
| --- | --- |
| CN[C@@H]1C[C@H]1NC(C)=O | 0.0 |
| CN[C@@H]1C[C@@H]1NC(C)=O | 0.2 |

### C8H10ClN5O (±0.2 kcal/mol)

| isomer | relative enthalpy (kcal/mol) |
| --- | --- |
| N#CO[C@@]1(N)CC[C@H](Cl)Cc2[nH]nnc21 | 0.0 |
| N#CO[C@@]1(N)CC[C@@H](Cl)Cc2[nH]nnc21 | 0.6 |

### C13H21ClFNO5S (±0.3 kcal/mol)

| isomer | relative enthalpy (kcal/mol) |
| --- | --- |
| CC(C)(CF)[C@@]1(C(=O)N[C@H]2CCCO2)[C@@H](Cl)O[C@@H]1S(C)(=O)=O | 0.0 |
| CC(C)(CF)[C@@]1(C(=O)N[C@@H]2CCCO2)[C@@H](Cl)O[C@@H]1S(C)(=O)=O | 0.5 |
| CC(C)(CF)[C@@]1(C(=O)N[C@@H]2CCCO2)[C@H](Cl)O[C@@H]1S(C)(=O)=O | 1.7 |
| CC(C)(CF)[C@@]1(C(=O)N[C@@H]2CCCO2)[C@H](Cl)O[C@H]1S(C)(=O)=O | 5.2 |

### C8H13N5O5 (±0.8 kcal/mol)

| isomer | relative enthalpy (kcal/mol) |
| --- | --- |
| CC(=O)N(CCO)c1nnoc1NC(=O)CNO | 0.0 |
| O=[N+]([O-])[C@@H](OC[C@@H]1CCCNOC1)c1nnon1 | 112.5 |